**Spider of single atoms of H and O, H18O20, calculated**

Start (Å):
O (1.01, 0.05, 0.09); O (-0.20, 0.82, -0.04); H (-0.72, 0.39, 0.10); O (-0.68, -0.39, 0.05); H (-0.31, -0.88, -0.09); O (0.63, -0.73, -0.00); H (1.64, 0.70, 0.32); O (2.30, 1.06, 0.64); H (2.72, 1.14, 0.03); O (3.28, 1.47, -0.63); H (0.61, 1.50, 0.46); O (0.94, 2.24, 0.65); H (1.08, 2.75, 0.07); O (1.28, 3.22, -0.57); H (-0.66, 1.65, 0.34); O (-0.92, 2.33, 0.66); H (-1.20, 2.79, 0.11); O (-1.44, 3.27, -0.70); H (-1.62, 0.62, 0.41); O (-2.24, 0.95, 0.81); H (-2.88, 1.09, 0.01); O (-3.39, 1.34, -0.60); H (-1.51, -0.60, 0.53); O (-2.31, -1.02, 0.69); H (-2.75, -1.14, -0.01); O (-3.35, -1.34, -0.46); H (-0.57, -1.56, 0.44); O (-1.00, -2.25, 0.67); H (-1.06, -2.76, 0.13); O (-1.35, -3.36, -0.60); H (0.69, -1.58, 0.40); O (1.00, -2.17, 0.74); H (1.19, -2.77, 0.06); O (1.49, -3.27, -0.60); H (1.66, -0.67, 0.53); O (2.25, -0.92, 0.64); H (2.89, -1.24, -0.05); O (3.20, -1.37, -0.51)

Relaxed: HO3, H2O2, 6 H2O (water), 2 HO2, HO and 4 O
Energy released: 4295 kcal/mol, ±2%

Heated to 2200 K, 1.5 ps at each temperature: H2O2, 6 H2O, 3 O2, 4 HO and 2 O

**Stick-man of single atoms of C and O, C10O9**

Start (Å):
C 1.53 -0.05 0.06
C 0.89 1.22 0.06
C -0.75 1.38 0.05
C -1.50 0.03 0.04
C -0.70 -1.33 0.06
C 0.69 -1.23 0.12
O 0.04 -2.99 -0.02
O 0.02 -4.56 0.08
O 0.04 -6.10 -0.02
C -3.49 -2.40 -0.03
C -2.21 -2.56 0.08
C 2.48 -1.12 0.02
C 3.48 -0.13 0.05
O -2.54 -10.25 0.06
O -1.86 -9.03 -0.03
O -1.06 -7.86 0.07
O 1.15 -7.85 -0.06
O 1.86 -9.06 -0.05
O 2.67 -10.09 0.06

Relaxed: C10O, 2 O3 and O2 (oxygen)
Energy released: 523 kcal/mol, ±2%

Relaxed positions (Å):
C 1.44 1.55 0.10
C 0.62 2.66 0.12
C -0.66 2.26 0.11
C -1.16 1.10 0.08
C -0.39 -0.09 0.06
C 0.96 0.28 0.07
O -0.26 -2.60 -0.01
O -0.35 -5.62 0.02
O -0.06 -6.79 -0.01
C -1.78 -2.44 -0.00
C -0.88 -1.41 0.02
C 2.41 0.44 0.07
C 3.68 0.10 0.07
O -2.16 -11.61 -0.07
O -2.32 -10.55 0.61
O -1.61 -9.55 0.29
O 1.26 -9.55 -0.68
O 1.16 -10.82 -0.68
O 0.85 -11.36 0.43